**Geometry (computed, gas phase, Å, at the energy minimum)**

21
C10H8BrClO
O -2.82 -0.52 2.20
C -0.49 0.17 0.76
C -3.55 -2.04 0.56
Cl 4.52 2.04 -1.90
C 2.66 2.07 0.06
H 0.62 -0.78 -1.57
C 2.34 0.46 -1.72
C 3.07 1.49 -1.13
C -1.38 -0.73 0.33
Br -2.67 -3.76 0.30
H 1.17 2.07 1.58
H 2.68 0.02 -2.65
C 0.73 0.60 0.08
C -2.57 -1.04 1.13
H -1.26 -1.26 -0.61
C 1.49 1.62 0.66
H -0.70 0.64 1.72
H 3.25 2.86 0.50
H -3.90 -1.74 -0.43
C 1.18 0.02 -1.11
H -4.38 -2.20 1.24

Structure: O=C(/C=C/c1ccc(Cl)cc1)CBr